Electron affinities of radicals (calculated, gas phase, 298.15 K, machine-learned potential, ±0.02 eV):

| radical | anion | electron affinity (eV) |
| --- | --- | --- |
| CC(C)n1ccc(CB([O])O)c1 | CC(C)n1ccc(CB([O-])O)c1 | 2.650 |